Enthalpies of homolysis (computed, gas phase, 298.15 K, ±0.5 kcal/mol):

OCOc1ccccn1

bond: radicals formed | enthalpy of homolysis (kcal/mol)
C-O: [OH] + [CH2]Oc1ccccn1 | 100.9
C-O: [CH2]O + [O]c1ccccn1 | 80.4
C-O: [O]CO + [c]1ccccn1 | 104.6
O-H: [O]COc1ccccn1 + [H] | 108.0
C-H: O[CH]Oc1ccccn1 + [H] | 97.3
C-H: OCOc1[c]cccn1 + [H] | 115.1
C-H: OCOc1c[c]ccn1 + [H] | 112.5
C-H: OCOc1cc[c]cn1 + [H] | 114.9
C-H: OCOc1ccc[c]n1 + [H] | 108.6

OCOc1ccncc1

C-O: [OH] + [CH2]Oc1ccncc1 | 98.6
C-O: [CH2]O + [O]c1ccncc1 | 76.2
C-O: [O]CO + [c]1ccncc1 | 100.8
O-H: [O]COc1ccncc1 + [H] | 106.0
C-H: O[CH]Oc1ccncc1 + [H] | 97.1
C-H: OCOc1[c]cncc1 + [H] | 113.3
C-H: OCOc1c[c]ncc1 + [H] | 107.2

OCOc1nnc(F)s1

C-O: [OH] + [CH2]Oc1nnc(F)s1 | 102.5
C-O: [CH2]O + [O]c1nnc(F)s1 | 68.4
C-O: [O]CO + Fc1nn[c]s1 | 105.6
C-F: OCOc1nn[c]s1 + [F] | 122.6
O-H: [O]COc1nnc(F)s1 + [H] | 108.5
C-H: O[CH]Oc1nnc(F)s1 + [H] | 98.5

OCSc1nc(O)no1

C-O: [OH] + [CH2]Sc1nc(O)no1 | 92.3
C-S: [CH2]O + Oc1noc([S])n1 | 74.0
C-S: OC[S] + Oc1n[c]on1 | 97.8
C-O: OCSc1n[c]no1 + [OH] | 120.5
O-H: [O]CSc1nc(O)no1 + [H] | 110.0
C-H: O[CH]Sc1nc(O)no1 + [H] | 93.5
O-H: [O]c1noc(SCO)n1 + [H] | 92.0

OCSc1ncco1

C-O: [OH] + [CH2]Sc1ncco1 | 92.2
C-S: [CH2]O + [S]c1ncco1 | 69.0
C-S: OC[S] + [c]1ncco1 | 97.2
O-H: [O]CSc1ncco1 + [H] | 109.8
C-H: O[CH]Sc1ncco1 + [H] | 92.9
C-H: OCSc1n[c]co1 + [H] | 119.6
C-H: OCSc1nc[c]o1 + [H] | 122.2

OCc1cc(O)c[nH]1

C-O: [OH] + [CH2]c1cc(O)c[nH]1 | 78.6
C-C: [CH2]O + Oc1c[c][nH]c1 | 107.7
C-O: OCc1c[c]c[nH]1 + [OH] | 112.4
O-H: [O]Cc1cc(O)c[nH]1 + [H] | 105.1
C-H: O[CH]c1cc(O)c[nH]1 + [H] | 83.0
C-H: OCc1[c]c(O)c[nH]1 + [H] | 119.8
O-H: [O]c1c[nH]c(CO)c1 + [H] | 78.3
C-H: OCc1cc(O)[c][nH]1 + [H] | 115.2
N-H: OCC1=CC(O)=C[N]1 + [H] | 87.1

OCc1cc[nH]c1

C-O: [OH] + [CH2]c1cc[nH]c1 | 82.0
C-C: [CH2]O + [c]1cc[nH]c1 | 105.2
O-H: [O]Cc1cc[nH]c1 + [H] | 104.6
C-H: O[CH]c1cc[nH]c1 + [H] | 85.6
C-H: OCc1[c]c[nH]c1 + [H] | 119.1
C-H: OCc1c[c][nH]c1 + [H] | 119.8
N-H: OCC1=C[N]C=C1 + [H] | 94.2
C-H: OCc1[c][nH]cc1 + [H] | 119.9

OCc1ccns1

C-O: [OH] + [CH2]c1ccns1 | 79.4
C-C: [CH2]O + [c]1ccns1 | 102.7
O-H: [O]Cc1ccns1 + [H] | 105.6
C-H: O[CH]c1ccns1 + [H] | 82.1
C-H: OCc1[c]cns1 + [H] | 115.9
C-H: OCc1c[c]ns1 + [H] | 110.6